# Isomers (calculated, gas phase, 298.15 K, ±1.7 kJ/mol)

## C9H12O3

| isomer | ΔH relative to the lowest isomer listed (kJ/mol) |
| --- | --- |
| C#CCCOC(=O)CCC(C)=O | 101 |
| CC#CCOC(=O)CCC(C)=O | 97 |
| COC(=O)CCCc1ccco1 | 0 |

## C16H22O2

| isomer | ΔH relative to the lowest isomer listed (kJ/mol) |
| --- | --- |
| C=C[C@H](CCO)C[C@H](C=C)c1ccc(OC)cc1 | 1 |
| C=C[C@H](CCO)C[C@@H](C=C)c1ccc(OC)cc1 | 0 |